Computed proton affinities (isolated molecules, 298.15 K, from a machine-learned potential, ±2 kJ/mol)

**CC#CCC(C=O)C(=O)O**

ion formed: atom; proton affinity (kJ/mol)
- CC#CCC(C=O)C(O)=[OH+]: O; 849
- CC#CCC(C=[OH+])C(=O)O: O; 837

**CC#CCC(C=O)[Si](C)(C)C**

- CC#CCC(C=[OH+])[Si](C)(C)C: O; 889

**CC#CCC(Cl)C=O**

- CC#CCC(Cl)C=[OH+]: O; 788

**CC#CCC(N)C=O**

- CC#CCC([NH3+])C=O: N; 921